Bond lengths and angles (calculated, isolated molecules, atoms numbered as in the SMILES, hydrogens last)

N#C[C@@H]1C(=O)OC[C@H]1c1ccc(C(F)(F)F)cc1

bond: length (Å)
N1#C2: 1.156
C2-C3: 1.455
C3-C4: 1.533
C4=O5: 1.189
C4-O6: 1.352
O6-C7: 1.435
C7-C8: 1.529
C8-C9: 1.502
C9:C10: 1.392
C10:C11: 1.390
C11:C12: 1.388
C12-C13: 1.501
C13-F14: 1.337
C13-F15: 1.340
C13-F16: 1.335
C12:C17: 1.391
C17:C18: 1.386
C8-C3: 1.534
C18:C9: 1.397
C3-H19: 1.093
C7-H20: 1.090
C7-H21: 1.085
C8-H22: 1.091
C10-H23: 1.081
C11-H24: 1.080
C17-H25: 1.080
C18-H26: 1.082

angle: value (degrees)
N1-C2-C3: 177.0
C2-C3-C4: 113.4
C2-C3-C8: 114.2
C4-C3-C8: 102.8
C3-C4-O5: 127.9
C3-C4-O6: 108.3
O5-C4-O6: 123.8
C4-O6-C7: 111.0
O6-C7-C8: 105.7
C7-C8-C9: 115.4
C7-C8-C3: 100.3
C9-C8-C3: 115.3
C8-C9-C10: 119.9
C8-C9-C18: 121.2

N#C[C@@H]1C(=O)OC[C@@H]1c1ccccc1

bond: length (Å)
N1#C2: 1.155
C2-C3: 1.455
C3-C4: 1.531
C4=O5: 1.190
C4-O6: 1.351
O6-C7: 1.438
C7-C8: 1.531
C8-C9: 1.509
C9:C10: 1.394
C10:C11: 1.390
C11:C12: 1.390
C12:C13: 1.390
C13:C14: 1.390
C8-C3: 1.542
C14:C9: 1.396
C3-H15: 1.094
C7-H16: 1.090
C7-H17: 1.085
C8-H18: 1.088
C10-H19: 1.083
C11-H20: 1.081
C12-H21: 1.080
C13-H22: 1.081
C14-H23: 1.082

angle: value (degrees)
N1-C2-C3: 177.7
C2-C3-C4: 113.6
C2-C3-C8: 116.0
C4-C3-C8: 103.1
C3-C4-O5: 128.2
C3-C4-O6: 108.1
O5-C4-O6: 123.7
C4-O6-C7: 110.9
O6-C7-C8: 106.3
C7-C8-C9: 114.1
C7-C8-C3: 99.5
C9-C8-C3: 113.1
C8-C9-C10: 119.0
C8-C9-C14: 121.9

N#C[C@@H]1CCOC1=O

bond: length (Å)
N1#C2: 1.156
C2-C3: 1.463
C3-C4: 1.529
C4-C5: 1.523
C5-O6: 1.439
O6-C7: 1.349
C7=O8: 1.191
C7-C3: 1.539
C3-H9: 1.086
C4-H10: 1.088
C4-H11: 1.086
C5-H12: 1.085
C5-H13: 1.090

angle: value (degrees)
N1-C2-C3: 177.4
C2-C3-C4: 111.7
C2-C3-C7: 109.5
C4-C3-C7: 102.2
C3-C4-C5: 101.3
C4-C5-O6: 105.1
C5-O6-C7: 110.8
O6-C7-O8: 123.9
O6-C7-C3: 108.8
O8-C7-C3: 127.2

N#C[C@@H]1COC(=O)[C@H]1c1ccccc1

bond: length (Å)
N1#C2: 1.156
C2-C3: 1.457
C3-C4: 1.531
C4-O5: 1.429
O5-C6: 1.360
C6=O7: 1.191
C6-C8: 1.525
C8-C9: 1.501
C9:C10: 1.394
C10:C11: 1.389
C11:C12: 1.391
C12:C13: 1.390
C13:C14: 1.390
C8-C3: 1.537
C14:C9: 1.393
C3-H15: 1.091
C4-H16: 1.085
C4-H17: 1.090
C8-H18: 1.094
C10-H19: 1.082
C11-H20: 1.081
C12-H21: 1.080
C13-H22: 1.080
C14-H23: 1.082

angle: value (degrees)
N1-C2-C3: 178.4
C2-C3-C4: 113.3
C2-C3-C8: 113.7
C4-C3-C8: 101.7
C3-C4-O5: 104.6
C4-O5-C6: 110.8
O5-C6-O7: 122.4
O5-C6-C8: 109.4
O7-C6-C8: 128.2
C6-C8-C9: 115.7
C6-C8-C3: 101.5
C9-C8-C3: 114.9
C8-C9-C10: 121.3
C8-C9-C14: 119.3

N#CC[C@@H]1C(=O)OC[C@@H]1Br

bond: length (Å)
N1#C2: 1.156
C2-C3: 1.462
C3-C4: 1.519
C4-C5: 1.521
C5=O6: 1.193
C5-O7: 1.354
O7-C8: 1.435
C8-C9: 1.521
C9-Br10: 1.947
C9-C4: 1.520
C3-H11: 1.088
C3-H12: 1.089
C4-H13: 1.096
C8-H14: 1.092
C8-H15: 1.084
C9-H16: 1.084

angle: value (degrees)
N1-C2-C3: 177.2
C2-C3-C4: 110.6
C3-C4-C5: 112.6
C3-C4-C9: 119.7
C5-C4-C9: 102.2
C4-C5-O6: 127.6
C4-C5-O7: 108.9
O6-C5-O7: 123.6
C5-O7-C8: 110.0
O7-C8-C9: 105.5
C8-C9-Br10: 109.9
C8-C9-C4: 100.5
Br10-C9-C4: 111.8

N#CC[C@@H]1C(=O)OC[C@H]1Br

bond: length (Å)
N1#C2: 1.156
C2-C3: 1.463
C3-C4: 1.523
C4-C5: 1.525
C5=O6: 1.193
C5-O7: 1.354
O7-C8: 1.439
C8-C9: 1.521
C9-Br10: 1.930
C9-C4: 1.514
C3-H11: 1.089
C3-H12: 1.089
C4-H13: 1.093
C8-H14: 1.090
C8-H15: 1.085
C9-H16: 1.088

angle: value (degrees)
N1-C2-C3: 177.0
C2-C3-C4: 111.6
C3-C4-C5: 112.8
C3-C4-C9: 117.5
C5-C4-C9: 101.4
C4-C5-O6: 127.2
C4-C5-O7: 109.4
O6-C5-O7: 123.5
C5-O7-C8: 110.1
O7-C8-C9: 104.2
C8-C9-Br10: 112.5
C8-C9-C4: 101.9
Br10-C9-C4: 114.2